**Isomers (computed, isolated molecules, 298.15 K)**

C7H14O3 (±0.5 kcal/mol):

| isomer | enthalpy above the lowest of these (kcal/mol) |
| --- | --- |
| COC(=O)C[C@H](C)CCO | 0.0 |
| OCOCOCC1CCC1 | 40.7 |

C8H10O (±0.19 kcal/mol):

| isomer | enthalpy above the lowest of these (kcal/mol) |
| --- | --- |
| C#CC[C@H]1O[C@H]1C(=C)C | 0.0 |
| C#CC[C@H]1O[C@@H]1C(=C)C | 0.1 |

C14H14FNO2 (±0.3 kcal/mol):

| isomer | enthalpy above the lowest of these (kcal/mol) |
| --- | --- |
| O[C@H](Cc1ccncc1)[C@H](O)c1ccc(F)cc1 | 0.0 |
| O[C@@H](Cc1ccncc1)[C@H](O)c1ccc(F)cc1 | 0.0 |

C17H26FN3O2S (±1 kcal/mol):

| isomer | enthalpy above the lowest of these (kcal/mol) |
| --- | --- |
| CCN(C)c1ccc(S(=O)(=O)[C@]2(F)C[C@@H]3CCCN[C@@H]3C2)c(N)c1 | 0.0 |
| CN[C@]1(/N=N/c2c(CO)cccc2[C@@H](C)OC)[C@@H](F)CCC[C@@H]1S | 35.5 |

C8H14O3 (±0.2 kcal/mol):

| isomer | enthalpy above the lowest of these (kcal/mol) |
| --- | --- |
| C=C[C@H](CCO)O/C=C\CO | 0.0 |
| C=C[C@H](CCO)O/C=C/CO | 1.9 |

C11H14F6N4O3 (±1 kcal/mol):

| isomer | enthalpy above the lowest of these (kcal/mol) |
| --- | --- |
| CO[C@H]1C[C@H](C(F)(F)F)[C@@H](N/C=N\O)C[C@]1(NOC#N)C(F)(F)F | 0.0 |
| CCC[C@H](C)[C@](CO)(n1c([N+](=O)[O-])nnc1C(F)(F)F)C(F)(F)F | 9.5 |

C11H20N2O2S (±0.3 kcal/mol):

| isomer | enthalpy above the lowest of these (kcal/mol) |
| --- | --- |
| OC/C=C/[C@]12CCNC[C@H]1CCS[C@@H]2NO | 0.0 |
| OC/C=C/[C@]12CCNC[C@@H]1CCS[C@H]2NO | 1.0 |
| OC/C=C/[C@]12CCNC[C@H]1CCS[C@H]2NO | 2.3 |
| OC/C=C\[C@]12CCNC[C@H]1CCS[C@@H]2NO | 8.1 |

C7H10FNO4 (±0.2 kcal/mol):

| isomer | enthalpy above the lowest of these (kcal/mol) |
| --- | --- |
| NC(=O)[C@H]1[C@H](F)C[C@@H]1C(=O)OCO | 0.0 |
| NC(=O)[C@@H]1[C@H](C(=O)OCO)C[C@H]1F | 0.8 |
| NC(=O)[C@H]1[C@H](C(=O)OCO)C[C@H]1F | 2.6 |
| NC(=O)[C@H]1[C@@H](F)C[C@H]1C(=O)OCO | 2.7 |